## Effects of one substituent (computed, isolated molecules, 298.15 K, machine-learned potential, ±1.8 kJ/mol)

### Addition of methanol to the carbonyl group with CO

substituent	molecule	product	reaction enthalpy (kJ/mol)
benzyl	CCCC(=O)CCc1ccccc1	CCCC(O)(CCc1ccccc1)OC	-30.5
methoxy	CCCC(=O)COC	CCCC(O)(COC)OC	-36.3
bromo	CCCC(=O)CBr	CCCC(O)(CBr)OC	-45.3
carboxy	CCCC(=O)CC(=O)O	CCCC(O)(CC(=O)O)OC	-37.7
fluoro	CCCC(=O)CF	CCCC(O)(CF)OC	-37.5
carbamoyl	CCCC(=O)CC(N)=O	CCCC(O)(CC(N)=O)OC	-44.8
methylperoxy	CCCC(=O)COOC	CCCC(O)(COOC)OC	-31.9
mercapto	CCCC(=O)CS	CCCC(O)(CS)OC	-39.4
amino	CCCC(=O)CN	CCCC(O)(CN)OC	-45.7
cyclopropyl	CCCC(=O)CC1CC1	CCCC(O)(CC1CC1)OC	-39.5
methylthio	CCCC(=O)CSC	CCCC(O)(CSC)OC	-37.5
tert-butyl	CCCC(=O)CC(C)(C)C	CCCC(O)(CC(C)(C)C)OC	-21.0
ethynyl	C#CCC(=O)CCC	C#CCC(O)(CCC)OC	-42.7
chloro	CCCC(=O)CCl	CCCC(O)(CCl)OC	-42.7
aminomethyl	CCCC(=O)CCN	CCCC(O)(CCN)OC	-31.9
trifluoromethyl	CCCC(=O)CC(F)(F)F	CCCC(O)(CC(F)(F)F)OC	-37.2
isopropyl	CCCC(=O)CC(C)C	CCCC(O)(CC(C)C)OC	-26.5
isopropenyl	C=C(C)CC(=O)CCC	C=C(C)CC(O)(CCC)OC	-30.2
methyl	CCCC(=O)CC	CCCC(O)(CC)OC	-31.4
phosphonooxy	CCCC(=O)COP(=O)(O)O	CCCC(O)(COP(=O)(O)O)OC	-31.7
hydroxymethyl	CCCC(=O)CCO	CCCC(O)(CCO)OC	-28.2
vinyl	C=CCC(=O)CCC	C=CCC(O)(CCC)OC	-42.4
acetamido	CCCC(=O)CNC(C)=O	CCCC(O)(CNC(C)=O)OC	-29.7
dimethylamino	CCCC(=O)CN(C)C	CCCC(O)(CN(C)C)OC	-38.9
trimethylsilyl	CCCC(=O)C[Si](C)(C)C	CCCC(O)(C[Si](C)(C)C)OC	-18.9
nitro	CCCC(=O)C[N+](=O)[O-]	CCCC(O)(C[N+](=O)[O-])OC	-51.3
hydroxy	CCCC(=O)CO	CCCC(O)(CO)OC	-39.5
H	CCCC(C)=O	CCCC(C)(O)OC	-34.7
cyano	CCCC(=O)CC#N	CCCC(O)(CC#N)OC	-45.5
azido	CCCC(=O)CN=[N+]=[N-]	CCCC(O)(CN=[N+]=[N-])OC	-42.6
ethyl	CCCC(=O)CCC	CCCC(O)(CCC)OC	-31.6
acetoxy	CCCC(=O)COC(C)=O	CCCC(O)(COC(C)=O)OC	-39.7
methoxycarbonyl	CCCC(=O)CC(=O)OC	CCCC(O)(CC(=O)OC)OC	-40.6
methylsulfonyl	CCCC(=O)CS(C)(=O)=O	CCCC(O)(CS(C)(=O)=O)OC	-47.4
phenyl	CCCC(=O)Cc1ccccc1	CCCC(O)(Cc1ccccc1)OC	-36.0

### Bond dissociation enthalpy

substituent	molecule	product	bond dissociation enthalpy (kJ/mol)
methyl	C=CCCSCC	C=CC[CH]SCC + [H]	387.0
cyclobutyl	C=CCCSCC1CCC1	C=CC[CH]SCC1CCC1 + [H]	387.1
cyano	C=CCCSCC#N	C=CC[CH]SCC#N + [H]	397.6
4-cyanophenyl	C=CCCSCc1ccc(C#N)cc1	C=CC[CH]SCc1ccc(C#N)cc1 + [H]	390.9
4-(trifluoromethyl)phenyl	C=CCCSCc1ccc(C(F)(F)F)cc1	C=CC[CH]SCc1ccc(C(F)(F)F)cc1 + [H]	393.6
4-methylphenyl	C=CCCSCc1ccc(C)cc1	C=CC[CH]SCc1ccc(C)cc1 + [H]	390.2
H	C=CCCSC	C=CC[CH]SC + [H]	387.6

substituent	molecule	product	bond dissociation enthalpy (kJ/mol)
mercapto	Oc1c[nH]c(S)n1	Oc1[c][nH]c(S)n1 + [H]	482.6
phenyl	Oc1c[nH]c(-c2ccccc2)n1	Oc1[c][nH]c(-c2ccccc2)n1 + [H]	484.5
ethynyl	C#Cc1nc(O)c[nH]1	C#Cc1nc(O)[c][nH]1 + [H]	492.7
acetoxy	CC(=O)Oc1nc(O)c[nH]1	CC(=O)Oc1nc(O)[c][nH]1 + [H]	491.0
methoxycarbonyl	COC(=O)c1nc(O)c[nH]1	COC(=O)c1nc(O)[c][nH]1 + [H]	511.5
methyl	Cc1nc(O)c[nH]1	Cc1nc(O)[c][nH]1 + [H]	489.8
cyano	N#Cc1nc(O)c[nH]1	N#Cc1nc(O)[c][nH]1 + [H]	506.8
fluoro	Oc1c[nH]c(F)n1	Oc1[c][nH]c(F)n1 + [H]	489.6
carbamoyl	NC(=O)c1nc(O)c[nH]1	NC(=O)c1nc(O)[c][nH]1 + [H]	505.2
formyl	O=Cc1nc(O)c[nH]1	O=Cc1nc(O)[c][nH]1 + [H]	510.8
H	Oc1c[nH]cn1	Oc1[c][nH]cn1 + [H]	499.4
vinyl	C=Cc1nc(O)c[nH]1	C=Cc1nc(O)[c][nH]1 + [H]	483.3
acetamido	CC(=O)Nc1nc(O)c[nH]1	CC(=O)Nc1nc(O)[c][nH]1 + [H]	484.7
acetyl	CC(=O)c1nc(O)c[nH]1	CC(=O)c1nc(O)[c][nH]1 + [H]	506.4
tert-butyl	CC(C)(C)c1nc(O)c[nH]1	CC(C)(C)c1nc(O)[c][nH]1 + [H]	489.6
aminomethyl	NCc1nc(O)c[nH]1	NCc1nc(O)[c][nH]1 + [H]	493.0
nitro	O=[N+]([O-])c1nc(O)c[nH]1	O=[N+]([O-])c1nc(O)[c][nH]1 + [H]	513.3
cyclopropyl	Oc1c[nH]c(C2CC2)n1	Oc1[c][nH]c(C2CC2)n1 + [H]	483.8
hydroxymethyl	OCc1nc(O)c[nH]1	OCc1nc(O)[c][nH]1 + [H]	493.9
benzyl	Oc1c[nH]c(Cc2ccccc2)n1	Oc1[c][nH]c(Cc2ccccc2)n1 + [H]	492.0
chloro	Oc1c[nH]c(Cl)n1	Oc1[c][nH]c(Cl)n1 + [H]	491.7
methylthio	CSc1nc(O)c[nH]1	CSc1nc(O)[c][nH]1 + [H]	476.2
ethyl	CCc1nc(O)c[nH]1	CCc1nc(O)[c][nH]1 + [H]	490.7
trifluoromethyl	Oc1c[nH]c(C(F)(F)F)n1	Oc1[c][nH]c(C(F)(F)F)n1 + [H]	514.0
hydroxy	Oc1c[nH]c(O)n1	Oc1[c][nH]c(O)n1 + [H]	476.3
isopropyl	CC(C)c1nc(O)c[nH]1	CC(C)c1nc(O)[c][nH]1 + [H]	490.3
amino	Nc1nc(O)c[nH]1	Nc1nc(O)[c][nH]1 + [H]	467.2
carboxy	O=C(O)c1nc(O)c[nH]1	O=C(O)c1nc(O)[c][nH]1 + [H]	513.9
bromo	Oc1c[nH]c(Br)n1	Oc1[c][nH]c(Br)n1 + [H]	492.3
methylsulfonyl	CS(=O)(=O)c1nc(O)c[nH]1	CS(=O)(=O)c1nc(O)[c][nH]1 + [H]	505.3
methoxy	COc1nc(O)c[nH]1	COc1nc(O)[c][nH]1 + [H]	472.8
dimethylamino	CN(C)c1nc(O)c[nH]1	CN(C)c1nc(O)[c][nH]1 + [H]	459.7